## Proton affinities of O=C(O)C1CC1C=CC1CO1 (computed, isolated molecules, 298.15 K, ±0.02 eV)

{"ion_formed": "OC(=[OH+])C1CC1C=CC1CO1", "atom": "O", "proton_affinity_ev": 9.070}
{"ion_formed": "O=C(O)C1CC1C=CC1C[OH+]1", "atom": "O", "proton_affinity_ev": 8.445}